Vibrations, computed (gas phase, harmonic):

N#Cc1ccc(Br)c(/N=C(/[C@@H](/C=N/O)CO)[C@H]2NCCC[C@H]2Br)c1, C16H18Br2N4O2

Frequencies (harmonic, cm-1): 24, 32, 40, 47, 53, 64, 77, 93, 97, 101, 113, 124, 135, 152, 186, 192, 216, 230, 237, 242, 270, 274, 300, 308, 352, 369, 389, 405, 427, 459, 476, 481, 497, 497, 537, 558, 563, 576, 628, 637, 666, 703, 721, 747, 794, 817, 831, 838, 872, 895, 913, 932, 946, 952, 966, 970, 971, 1009, 1032, 1055, 1058, 1073, 1082, 1099, 1124, 1125, 1155, 1168, 1173, 1194, 1204, 1224, 1248, 1252, 1256, 1261, 1274, 1284, 1290, 1315, 1324, 1336, 1343, 1366, 1377, 1381, 1394, 1409, 1417, 1431, 1449, 1480, 1489, 1504, 1507, 1512, 1526, 1602, 1630, 1695, 1716, 2281, 2930, 2936, 3015, 3035, 3056, 3068, 3091, 3095, 3099, 3108, 3124, 3149, 3195, 3206, 3220, 3528, 3841, 3863
Zero-point energy: 859 kJ/mol
Entropy at 298.15 K (vibrations below 60 cm^-1 counted as 60): 698.7 J/(mol K)
Rotational constants (GHz): 0.176, 0.143, 0.121

N#Cc1ccc(Br)c(/N=C(/[C@@H](/C=N\O)CO)[C@H]2NCCC[C@H]2Br)c1, C16H18Br2N4O2

Frequencies (harmonic, cm-1): 16, 25, 38, 46, 48, 57, 71, 77, 101, 113, 133, 148, 162, 176, 185, 203, 222, 235, 251, 268, 278, 282, 308, 356, 391, 410, 425, 445, 469, 478, 486, 501, 522, 537, 564, 594, 596, 624, 649, 660, 689, 712, 719, 736, 786, 807, 828, 855, 876, 881, 893, 898, 904, 939, 942, 948, 966, 969, 997, 1043, 1061, 1069, 1082, 1107, 1117, 1125, 1147, 1157, 1159, 1175, 1212, 1225, 1232, 1260, 1264, 1269, 1286, 1298, 1307, 1318, 1327, 1342, 1353, 1372, 1382, 1394, 1396, 1402, 1408, 1420, 1454, 1481, 1487, 1499, 1504, 1507, 1512, 1600, 1635, 1700, 1729, 2281, 2973, 3001, 3013, 3028, 3046, 3092, 3097, 3098, 3102, 3104, 3133, 3199, 3208, 3218, 3222, 3485, 3724, 3844
Zero-point energy: 862 kJ/mol
Entropy at 298.15 K (vibrations below 60 cm^-1 counted as 60): 685.6 J/(mol K)
Rotational constants (GHz): 0.208, 0.138, 0.125

N#Cc1ccc(C(=O)N[C@]23OCC[C@H]2CNCS3)nc1, C13H14N4O2S

Frequencies (harmonic, cm-1): 22, 26, 50, 66, 77, 93, 132, 149, 171, 178, 216, 235, 272, 303, 317, 350, 365, 405, 413, 437, 457, 483, 544, 556, 564, 572, 650, 656, 658, 673, 683, 700, 713, 796, 802, 810, 835, 856, 886, 889, 936, 946, 959, 971, 1006, 1012, 1044, 1050, 1064, 1077, 1119, 1137, 1148, 1154, 1191, 1213, 1216, 1226, 1244, 1252, 1268, 1304, 1312, 1317, 1319, 1336, 1364, 1386, 1393, 1406, 1414, 1472, 1490, 1495, 1502, 1508, 1533, 1536, 1605, 1644, 1751, 2284, 3037, 3060, 3060, 3066, 3080, 3092, 3107, 3126, 3128, 3193, 3209, 3231, 3530, 3572
Zero-point energy: 701 kJ/mol
Entropy at 298.15 K (vibrations below 60 cm^-1 counted as 60): 563.8 J/(mol K)
Rotational constants (GHz): 0.743, 0.153, 0.142

N#Cc1ccc(C(=O)N[C@]23OCC[C@@H]2CNCS3)nc1, C13H14N4O2S

Frequencies (harmonic, cm-1): 26, 38, 61, 77, 88, 137, 158, 176, 189, 216, 234, 254, 268, 306, 325, 352, 380, 407, 415, 423, 444, 490, 525, 548, 557, 568, 610, 648, 658, 664, 669, 702, 749, 776, 804, 813, 860, 867, 888, 905, 937, 956, 958, 971, 1004, 1012, 1025, 1044, 1054, 1113, 1136, 1138, 1141, 1158, 1181, 1197, 1208, 1225, 1229, 1243, 1264, 1305, 1311, 1315, 1318, 1337, 1355, 1374, 1389, 1407, 1420, 1471, 1491, 1499, 1509, 1510, 1519, 1548, 1605, 1644, 1754, 2284, 3028, 3051, 3062, 3065, 3081, 3104, 3134, 3137, 3148, 3192, 3209, 3230, 3524, 3546
Zero-point energy: 702 kJ/mol
Entropy at 298.15 K (vibrations below 60 cm^-1 counted as 60): 552.2 J/(mol K)
Rotational constants (GHz): 0.649, 0.171, 0.151